Bonds broken and formed, computed (isolated molecules, 298.15 K, bond dissociation enthalpies in kJ/mol, machine-learned potential, ±3 kJ/mol)

C#CCOC(=O)c1cccc(SC)c1 + chloromethane (CCl) → propyne (C#CC) + CSc1cccc(C(=O)OCCl)c1
Broken: C-C in C#CCOC(=O)c1cccc(SC)c1 506, C-Cl in chloromethane (CCl) 350
Formed: C-C in propyne (C#CC) 528, C-Cl in CSc1cccc(C(=O)OCCl)c1 338
ΔH = 856 - 866 = -10 kJ/mol